Conformers (calculated, gas phase, atoms numbered as in the SMILES, hydrogens last, ±0.004 eV)

**FC[C@H]1O[C@H]1C1CC1**

| conformer | shape | ΔE (eV) |
| --- | --- | --- |
| 1 | F1-C2-C3-O4 -168°; O4-C5-C6-C7 -63° | 0.000 |
| 2 | F1-C2-C3-O4 87°; O4-C5-C6-C7 -103° | 0.010 |
| 3 | F1-C2-C3-O4 -50°; O4-C5-C6-C7 -169° | 0.069 |
| 4 | F1-C2-C3-O4 -167°; O4-C5-C6-C7 129° | 0.071 |

**FC[C@H]1O[C@@H]1C1CC1**

| conformer | shape | ΔE (eV) |
| --- | --- | --- |
| 1 | F1-C2-C3-O4 -164°; O4-C5-C6-C7 47° | 0.000 |
| 2 | F1-C2-C3-O4 -162°; O4-C5-C6-C7 169° | 0.027 |
| 3 | F1-C2-C3-O4 -165°; O4-C5-C6-C7 -133° | 0.052 |